**Conformers (computed, isolated molecules, atoms numbered as in the SMILES, hydrogens last, ±0.1 kcal/mol)**

C=Cc1cnccc1S(C)(=O)=O:

conformer  shape                                ΔE (kcal/mol)
1          C1-C2-C3-C4 -37°; C7-C8-S9-C10 111°  0.00
2          C1-C2-C3-C4 27°; C7-C8-S9-C10 103°   1.62
3          C1-C2-C3-C4 141°; C7-C8-S9-C10 122°  2.94
4          C1-C2-C3-C4 -32°; C7-C8-S9-C10 1°    3.57

CC(=O)Nc1ccncc1C(C)=O:

conformer  shape                                                                                 ΔE (kcal/mol)
1          C1-C2-N4-C5 178°; C2-N4-C5-C6 0°; C9-C10-C11-C12 0°; hydrogen bond N4-H···O13 1.80 Å  0.00
2          C1-C2-N4-C5 5°; C2-N4-C5-C6 20°; C9-C10-C11-C12 -6°; hydrogen bond N4-H···O13 1.83 Å  6.35

CC(=O)Nc1ccncc1C(C)C:

conformer  shape                                                    ΔE (kcal/mol)
1          C1-C2-N4-C5 177°; C2-N4-C5-C6 7°; C9-C10-C11-C12 101°    0.00
2          C1-C2-N4-C5 178°; C2-N4-C5-C6 1°; C9-C10-C11-C12 116°    1.16
3          C1-C2-N4-C5 -171°; C2-N4-C5-C6 119°; C9-C10-C11-C12 60°  1.79
4          C1-C2-N4-C5 2°; C2-N4-C5-C6 41°; C9-C10-C11-C12 -27°     2.41
5          C1-C2-N4-C5 -3°; C2-N4-C5-C6 43°; C9-C10-C11-C12 19°     2.49

CC(=O)Nc1ccncc1C(F)(F)F:

conformer  shape                                                      ΔE (kcal/mol)
1          C1-C2-N4-C5 179°; C2-N4-C5-C6 1°; C9-C10-C11-F12 180°      0.00
2          C1-C2-N4-C5 -4°; C2-N4-C5-C6 -36°; C9-C10-C11-F12 117°     1.82
3          C1-C2-N4-C5 171°; C2-N4-C5-C6 -123°; C9-C10-C11-F12 -158°  4.42
4          C1-C2-N4-C5 5°; C2-N4-C5-C6 119°; C9-C10-C11-F12 163°      6.01